**Computed proton affinities (gas phase, 298.15 K, from a machine-learned potential, ±2 kJ/mol)**

CC(C)CNC(=O)C(C=O)CN(C)C

ion formed	atom	proton affinity (kJ/mol)
CC(C)CNC(=O)C(C=O)C[NH+](C)C	N	985
CC(C)CNC(=[OH+])C(C=O)CN(C)C	O	945

COOC(=O)CCC(=O)O

ion formed	atom	proton affinity (kJ/mol)
COOC(=[OH+])CCC(=O)O	O	869

C=C(O)CCN

ion formed	atom	proton affinity (kJ/mol)
C=C(O)CC[NH3+]	N	933

C=Cc1cnc(OC)nc1

ion formed	atom	proton affinity (kJ/mol)
C=Cc1cnc(OC)[nH+]c1	N	926
C=Cc1cnc([OH+]C)nc1	O	784

O=C1CC(C(F)(F)F)CCN1C(F)(F)F

ion formed	atom	proton affinity (kJ/mol)
[OH+]=C1CC(C(F)(F)F)CCN1C(F)(F)F	O	838

COc1ccc(N)s1

ion formed	atom	proton affinity (kJ/mol)
COc1ccc([NH3+])s1	N	881
C[OH+]c1ccc(N)s1	O	781